A distorted molecule, calculated positions (Å), displacements from the relaxed shape (Å), forces (eV/Å, ±0.009) and work on the way back, half of force times distance (eV). Atoms in the order of the SMILES, hydrogens last

CC(=O)OCC(=S)[Si](C)(C)C

Positions:
C1 -1.64 4.03 -0.37
C2 -1.60 2.70 -0.18
O3 -2.40 1.94 -0.62
O4 -0.53 2.26 0.77
C5 -0.21 1.02 0.89
C6 0.32 0.24 -0.17
S7 0.91 1.02 -1.47
Si8 0.77 -1.63 -0.14
C9 -0.05 -2.13 1.47
C10 2.49 -1.85 -0.16
C11 0.02 -2.47 -1.48
H12 -0.73 4.41 -1.15
H13 -2.42 4.43 -0.93
H14 -1.25 4.73 0.55
H15 0.35 0.87 1.84
H16 -1.25 0.42 0.99
H17 0.09 -3.32 1.68
H18 -1.18 -1.97 1.54
H19 0.35 -1.65 2.37
H20 2.93 -2.79 0.05
H21 2.98 -1.46 -0.93
H22 3.02 -1.28 0.88
H23 0.34 -2.14 -2.39
H24 -1.17 -2.22 -1.42
H25 0.08 -3.60 -1.37

Displacements:
C1 -0.12 -0.15 0.08
C2 -0.05 -0.01 -0.03
O3 -0.06 0.02 -0.05
O4 0.00 -0.12 0.09
C5 0.15 0.03 0.00
C6 -0.05 -0.04 0.05
S7 0.02 -0.02 0.09
Si8 0.06 -0.04 -0.09
C9 -0.01 0.07 -0.08
C10 -0.07 -0.03 -0.13
C11 0.09 -0.04 0.03
H12 -0.02 0.04 -0.01
H13 0.04 -0.04 -0.03
H14 0.09 -0.02 0.09
H15 0.14 -0.02 0.03
H16 0.08 -0.09 -0.04
H17 -0.09 -0.06 0.00
H18 -0.05 0.12 -0.01
H19 -0.01 0.03 -0.05
H20 0.12 0.09 0.01
H21 -0.02 -0.04 0.01
H22 0.01 0.03 0.06
H23 -0.01 -0.09 0.05
H24 -0.02 0.05 0.11
H25 -0.02 -0.09 0.09

Forces:
C1 6.03 8.83 0.01
C2 0.99 -6.19 2.26
O3 0.23 -0.92 0.00
O4 -1.72 6.84 -2.31
C5 -3.47 -5.57 3.20
C6 2.79 -0.70 -2.34
S7 0.00 0.15 -0.97
Si8 -2.92 1.59 2.59
C9 -0.91 -2.95 1.25
C10 3.04 0.59 6.63
C11 -4.99 -2.30 1.19
H12 -1.81 -1.54 1.86
H13 -2.00 0.30 -0.24
H14 -1.51 -2.00 -2.06
H15 -0.49 -0.05 -0.66
H16 1.61 0.65 0.56
H17 -0.26 2.61 -0.52
H18 1.46 -0.13 -0.46
H19 0.11 -0.02 -0.30
H20 -0.23 -1.35 -0.15
H21 2.01 1.85 -3.47
H22 -1.67 -1.08 -2.86
H23 0.92 0.68 -2.72
H24 2.70 -0.61 -0.26
H25 0.09 1.33 -0.24

Work:
C1 1.02
C2 0.03
O3 0.02
O4 0.51
C5 0.34
C6 0.11
S7 0.05
Si8 0.24
C9 0.15
C10 0.55
C11 0.16
H12 0.02
H13 0.04
H14 0.14
H15 0.04
H16 -0.02
H17 0.07
H18 0.04
H19 -0.01
H20 0.08
H21 0.07
H22 0.11
H23 0.10
H24 0.06
H25 0.07

Sum of the work: 3.99 eV. Energy above the relaxed shape: 4.22 eV